Calculated reaction enthalpies from bond strengths (gas phase, 298.15 K, bond dissociation enthalpies in kcal/mol, machine-learned potential, ±0.6 kcal/mol)

N#CCS(=O)(=O)NCCO + S (hydrogen sulfide) -> OCCS + N#CCS(N)(=O)=O: ΔH 0.0 kcal/mol
  broken: C-N in N#CCS(=O)(=O)NCCO 93.8, S-H in S (hydrogen sulfide) 90.9
  formed: C-S in OCCS 76.5, N-H in N#CCS(N)(=O)=O 108.2

C=CC1CCCC([N+](=O)[O-])C1 + ClCl (chlorine) -> O=[N+]([O-])C1CCCC(Cl)C1 + C=CCl (vinyl chloride): ΔH -22.0 kcal/mol
  broken: C-C in C=CC1CCCC([N+](=O)[O-])C1 99.8, Cl-Cl in ClCl (chlorine) 57.8
  formed: C-Cl in O=[N+]([O-])C1CCCC(Cl)C1 85.0, C-Cl in C=CCl (vinyl chloride) 94.6

CC(=O)Oc1c[nH]c2cc(C)ccc12 + [H][H] (hydrogen) -> Cc1ccc2cc[nH]c2c1 + CC(=O)O (acetic acid): ΔH -20.2 kcal/mol
  broken: C-O in CC(=O)Oc1c[nH]c2cc(C)ccc12 104.8, H-H in [H][H] (hydrogen) 104.1
  formed: C-H in Cc1ccc2cc[nH]c2c1 119.8, O-H in CC(=O)O (acetic acid) 109.3